Calculated electron affinities of radicals (gas phase, 298.15 K, ±0.02 eV)

{"radical": "[CH2]C(=O)OCN=CCSC", "anion": "[CH2-]C(=O)OCN=CCSC", "electron_affinity_ev": 2.210}